Tautomeric equilibria, computed (isolated molecules, 298.15 K, ±0.5 to 1 kcal/mol)

{"tautomer_a": "N#CCCCCCC(=O)O", "tautomer_b": "N#CCCCCC=C(O)O", "delta_h_a_to_b_kcal_per_mol": 23.8, "delta_g_a_to_b_kcal_per_mol": 24.8, "b_at_equilibrium": "<1"}
{"tautomer_a": "CP(C)C(=NO)c1cccc(NC(Cl)c2ncoc2CCO)c1", "tautomer_b": "CP(C)C(N=O)c1cccc(NC(Cl)c2ncoc2CCO)c1", "delta_h_a_to_b_kcal_per_mol": 15.6, "delta_g_a_to_b_kcal_per_mol": 15.2, "b_at_equilibrium": "<1"}